**Bond dissociation enthalpies, calculated (gas phase, 298.15 K, ±0.6 kcal/mol)**

C=CCOC=Cc1ccc(Cl)cc1:

bond,radicals formed,bond dissociation enthalpy (kcal/mol)
C-C,[CH]=COCC=C + Clc1cc[c]cc1,118.1
C-H,C=CCOC=Cc1c[c]c(Cl)cc1 + [H] (hydrogen atom),114.1
C-H,C=CCOC=Cc1[c]cc(Cl)cc1 + [H] (hydrogen atom),112.3
C-H,[CH]=CCOC=Cc1ccc(Cl)cc1 + [H] (hydrogen atom),111.6
C-H,C=CCO[C]=Cc1ccc(Cl)cc1 + [H] (hydrogen atom),109.0
C-H,C=[C]COC=Cc1ccc(Cl)cc1 + [H] (hydrogen atom),109.0
C-H,C=CCOC=[C]c1ccc(Cl)cc1 + [H] (hydrogen atom),105.0
C-O,C=CC[O] + [CH]=Cc1ccc(Cl)cc1,100.8
C-C,[CH]=C (vinyl radical) + [CH2]OC=Cc1ccc(Cl)cc1,98.4
C-Cl,C=CCOC=Cc1cc[c]cc1 + [Cl] (chlorine atom),97.5
C-H,C=C[CH]OC=Cc1ccc(Cl)cc1 + [H] (hydrogen atom),82.9
C-O,[CH2]C=C (allyl radical) + [O]C=Cc1ccc(Cl)cc1,42.0

C=CCOC=Cc1ccc(N)cc1:

bond,radicals formed,bond dissociation enthalpy (kcal/mol)
C-C,[CH]=COCC=C + Nc1cc[c]cc1,117.4
C-H,C=CCOC=Cc1c[c]c(N)cc1 + [H] (hydrogen atom),113.0
C-H,[CH]=CCOC=Cc1ccc(N)cc1 + [H] (hydrogen atom),111.7
C-H,C=CCOC=Cc1[c]cc(N)cc1 + [H] (hydrogen atom),111.5
C-H,C=[C]COC=Cc1ccc(N)cc1 + [H] (hydrogen atom),109.1
C-H,C=CCO[C]=Cc1ccc(N)cc1 + [H] (hydrogen atom),108.4
C-N,C=CCOC=Cc1cc[c]cc1 + [NH2] (amino radical),103.6
C-H,C=CCOC=[C]c1ccc(N)cc1 + [H] (hydrogen atom),103.1
C-O,C=CC[O] + [CH]=Cc1ccc(N)cc1,99.6
C-C,[CH]=C (vinyl radical) + [CH2]OC=Cc1ccc(N)cc1,97.5
N-H,C=CCOC=Cc1ccc([NH])cc1 + [H] (hydrogen atom),87.6
C-H,C=C[CH]OC=Cc1ccc(N)cc1 + [H] (hydrogen atom),80.9
C-O,[CH2]C=C (allyl radical) + Nc1ccc(C=C[O])cc1,38.5